Calculated conformers (gas phase, atoms numbered as in the SMILES, hydrogens last, ±0.004 eV)

OC[C@@H](O)CB(O)O

conformer: shape, energy above the lowest (eV)
1: H9-O1-C2-C3 79°; O1-C2-C3-O4 54°; C2-C3-O4-H13 -42°; C2-C3-C5-B6 -174°; C3-C5-B6-O7 28°; hydrogen bond O4-H···O1 2.23 Å; hydrogen bond O7-H···O4 1.91 Å, 0.000
2: H9-O1-C2-C3 -170°; O1-C2-C3-O4 57°; C2-C3-O4-H13 -48°; C2-C3-C5-B6 68°; C3-C5-B6-O7 12°; hydrogen bond O4-H···O1 2.22 Å, 0.181
3: H9-O1-C2-C3 54°; O1-C2-C3-O4 -62°; C2-C3-O4-H13 169°; C2-C3-C5-B6 68°; C3-C5-B6-O7 21°, 0.186
4: H9-O1-C2-C3 -50°; O1-C2-C3-O4 59°; C2-C3-O4-H13 -177°; C2-C3-C5-B6 -78°; C3-C5-B6-O7 78°, 0.327
5: H9-O1-C2-C3 158°; O1-C2-C3-O4 178°; C2-C3-O4-H13 -68°; C2-C3-C5-B6 67°; C3-C5-B6-O7 59°, 0.392

OC[C@@H](O)CCl

1: H7-O1-C2-C3 54°; O1-C2-C3-O4 -59°; C2-C3-O4-H11 170°; C2-C3-C5-Cl6 -177°, 0.000
2: H7-O1-C2-C3 -51°; O1-C2-C3-O4 59°; C2-C3-O4-H11 -178°; C2-C3-C5-Cl6 -180°, 0.026
3: H7-O1-C2-C3 174°; O1-C2-C3-O4 -56°; C2-C3-O4-H11 42°; C2-C3-C5-Cl6 66°; hydrogen bond O4-H···O1 2.19 Å, 0.049
4: H7-O1-C2-C3 -69°; O1-C2-C3-O4 -42°; C2-C3-O4-H11 31°; C2-C3-C5-Cl6 -56°; hydrogen bond O4-H···O1 2.11 Å, 0.065
5: H7-O1-C2-C3 -175°; O1-C2-C3-O4 56°; C2-C3-O4-H11 -44°; C2-C3-C5-Cl6 66°; hydrogen bond O4-H···O1 2.19 Å, 0.072